**Calculated isomers (isolated molecules, 298.15 K)**

**C6H10BrNO2S (±2 kJ/mol)**

isomer: relative enthalpy (kJ/mol)
O=[N+]([O-])[C@@H]1CCCCS[C@H]1Br: 36.6
O/N=C/[C@@H]1OCCC[C@@H](Br)S1: 0.0

**C4H5NS (±1.2 kJ/mol)**

N#CC/C=C\S: 84.9
CS/C=C\C#N: 83.6
C=CCN=C=S: 100.3
Sc1ccc[nH]1: 24.1
Nc1ccsc1: 20.4
Cc1cscn1: 1.7
C#CCC(N)=S: 155.7
N#C/C=C\CS: 79.0
Cc1nccs1: 0.0
Nc1cccs1: 27.7
Sn1cccc1: 82.9
Cc1cncs1: 9.1

**C7H16N2OS (±0.9 kJ/mol)**

CN(C)[C@@H]1CCS[C@H](N)[C@@H]1O: 7.9
CN(C)[C@@H]1CCS[C@@H](N)[C@@H]1O: 9.9
CN(C)[C@@H]1CCS[C@H](N)[C@H]1O: 0.0
CN(C)[C@@H]1CCS[C@@H](N)[C@H]1O: 4.3

**C7H11NO2S (±0.9 kJ/mol)**

C=CC[C@@H]1NC(=O)[C@@H]1[S@@](C)=O: 2.6
C=CC[C@@H]1NC(=O)[C@H]1[S@](C)=O: 0.0
C=CC[C@@H]1NC(=O)[C@@H]1[S@](C)=O: 7.3
C=CC[C@@H]1NC(=O)[C@H]1[S@@](C)=O: 1.8

**C14H18N3O2P (±1.3 kJ/mol)**

CP(C)[C@@H]1CCO[C@@H]1C(=O)Nc1cccc2[nH]ncc12: 5.9
CP(C)[C@@H]1CCO[C@H]1C(=O)Nc1cccc2[nH]ncc12: 0.0

**C14H16O2 (±1.1 kJ/mol)**

O=C(O)C/C(=C/Cc1ccccc1)C1CC1: 2.6
O=C(O)C/C(=C\Cc1ccccc1)C1CC1: 0.0

**C10H14N4O (±3 kJ/mol)**

O=C(Nc1ccccc1)N[C@@H]1CNCN1: 0.0
C[C@@H]1CCC[C@H]1NC(=O)c1cnnnc1: 177.4
CC(=O)N[C@@]1(CNc2cccnc2)CN1: 107.9
CC(=O)NC[C@@H]1CCCc2cnnnc21: 120.8
Cc1ccnn1[C@@H](CO)Nc1cc[nH]c1: 113.1
CO[C@@H]1CC[C@@H](/N=N/c2cccnc2)N1: 217.6

**C7H13N3O2 (±0.9 kJ/mol)**

CC(=O)NCN(C)/C=C\C(N)=O: 3.6
CC(=O)NCN(C)/C=C/C(N)=O: 0.0